# Acidities, calculated (gas phase, 298.15 K, machine-learned potential, ±2 kJ/mol)

## CCN(C)C(C)=O

{"ion_formed": "[CH2-]C(=O)N(C)CC", "atom": "C", "deprotonation_enthalpy_kj_per_mol": 1576}

## CN(C)C(=O)CC1CC1

{"ion_formed": "CN(C)C(=O)[CH-]C1CC1", "atom": "C", "deprotonation_enthalpy_kj_per_mol": 1560}

## CN(C)C(=O)CC1CO1

{"ion_formed": "CN(C)C(=O)[CH-]C1CO1", "atom": "C", "deprotonation_enthalpy_kj_per_mol": 1527}